## Conformers (calculated, isolated molecules, atoms numbered as in the SMILES, hydrogens last, ±0.1 kcal/mol)

### CS[C@@]1(P(C)C)CCCC[C@@H]2[C@@H](C[C@H]3CC[C@@H](Cl)C[C@]32Cl)C1

conformer	shape	relative energy (kcal/mol)
1	C1-S2-C3-P4 170°; S2-C3-P4-C5 41°; C13 on C14 equatorial; Cl18 on C17 axial; Cl21 on C20 equatorial; C11 on C20 axial	0.00
2	C1-S2-C3-P4 -92°; S2-C3-P4-C5 46°; C13 on C14 equatorial; Cl18 on C17 axial; Cl21 on C20 equatorial; C11 on C20 axial	0.95
3	C1-S2-C3-P4 92°; S2-C3-P4-C5 55°; C13 on C14 equatorial; Cl18 on C17 axial; Cl21 on C20 equatorial; C11 on C20 axial	1.09
4	C1-S2-C3-P4 173°; S2-C3-P4-C5 49°	3.44
5	C1-S2-C3-P4 69°; S2-C3-P4-C5 179°; C13 on C14 equatorial; Cl18 on C17 axial; Cl21 on C20 equatorial; C11 on C20 axial	3.49

### CS[C@@]1(P(C)C)CCCC[C@H]2[C@@H](C[C@@H]3CC[C@H](Cl)C[C@@]32Cl)C1

conformer	shape	relative energy (kcal/mol)
1	C1-S2-C3-P4 -169°; S2-C3-P4-C5 56°; C13 on C14 axial; Cl18 on C17 equatorial; Cl21 on C20 axial; C11 on C20 equatorial	0.00
2	C1-S2-C3-P4 -92°; S2-C3-P4-C5 -50°; C13 on C14 axial; Cl18 on C17 equatorial; Cl21 on C20 axial; C11 on C20 equatorial	1.24
3	C1-S2-C3-P4 -59°; S2-C3-P4-C5 -178°; C13 on C14 equatorial; Cl18 on C17 axial; Cl21 on C20 equatorial; C11 on C20 axial	1.27
4	C1-S2-C3-P4 -67°; S2-C3-P4-C5 -170°; C13 on C14 axial; Cl18 on C17 equatorial; Cl21 on C20 axial; C11 on C20 equatorial	1.33
5	C1-S2-C3-P4 63°; S2-C3-P4-C5 63°; C13 on C14 equatorial; Cl18 on C17 axial; Cl21 on C20 equatorial; C11 on C20 axial	1.72

### CS[C@@]1(P(C)C)CCOCN1

conformer	shape	relative energy (kcal/mol)
1	C1-S2-C3-P4 89°; S2-C3-P4-C5 -43°; S2 on C3 axial; P4 on C3 equatorial	0.00
2	C1-S2-C3-P4 73°; S2-C3-P4-C5 71°; S2 on C3 axial; P4 on C3 equatorial	0.44
3	C1-S2-C3-P4 -97°; S2-C3-P4-C5 55°; S2 on C3 axial; P4 on C3 equatorial	1.59
4	C1-S2-C3-P4 97°; S2-C3-P4-C5 -171°; S2 on C3 axial; P4 on C3 equatorial	3.12
5	C1-S2-C3-P4 -100°; S2-C3-P4-C5 71°; S2 on C3 axial; P4 on C3 equatorial	4.18